Calculated bond lengths and angles (gas phase, atoms numbered as in the SMILES, hydrogens last):

C#CCC(=O)OCCN:

bond	length (Å)
C1#C2	1.204
C2-C3	1.460
C3-C4	1.516
C4=O5	1.202
C4-O6	1.337
O6-C7	1.443
C7-C8	1.509
C8-N9	1.460

angle	value (degrees)
C1-C2-C3	179.0
C2-C3-C4	111.5
C3-C4-O5	124.4
C3-C4-O6	110.5
O5-C4-O6	125.1
C4-O6-C7	116.1
O6-C7-C8	109.7
C7-C8-N9	109.5

C#CCC(=O)OCOC(F)(F)F:

bond	length (Å)
C1#C2	1.203
C2-C3	1.455
C3-C4	1.510
C4=O5	1.194
C4-O6	1.365
O6-C7	1.407
C7-O8	1.415
O8-C9	1.347
C9-F10	1.337
C9-F11	1.333
C9-F12	1.317

angle	value (degrees)
C1-C2-C3	179.5
C2-C3-C4	113.3
C3-C4-O5	127.3
C3-C4-O6	108.8
O5-C4-O6	123.9
C4-O6-C7	115.0
O6-C7-O8	110.8
C7-O8-C9	115.6
O8-C9-F10	111.9
O8-C9-F11	112.8
O8-C9-F12	108.1
F10-C9-F11	106.7
F10-C9-F12	108.5
F11-C9-F12	108.8

C#CCC(=O)OCSC:

bond	length (Å)
C1#C2	1.203
C2-C3	1.455
C3-C4	1.514
C4=O5	1.199
C4-O6	1.346
O6-C7	1.437
C7-S8	1.786
S8-C9	1.805

angle	value (degrees)
C1-C2-C3	179.4
C2-C3-C4	113.3
C3-C4-O5	126.2
C3-C4-O6	109.1
O5-C4-O6	124.7
C4-O6-C7	116.1
O6-C7-S8	114.5
C7-S8-C9	101.9

C#CCC(=O)OCc1ccccc1:

bond	length (Å)
C1#C2	1.203
C2-C3	1.455
C3-C4	1.515
C4=O5	1.200
C4-O6	1.344
O6-C7	1.447
C7-C8	1.499
C8:C9	1.394
C9:C10	1.389
C10:C11	1.391
C11:C12	1.390
C12:C13	1.391
C13:C8	1.394

angle	value (degrees)
C1-C2-C3	179.2
C2-C3-C4	113.5
C3-C4-O5	126.2
C3-C4-O6	109.1
O5-C4-O6	124.8
C4-O6-C7	115.5
O6-C7-C8	111.2
C7-C8-C9	119.8
C7-C8-C13	120.8
C9-C8-C13	119.3
C8-C9-C10	120.5
C9-C10-C11	119.9
C10-C11-C12	119.9
C11-C12-C13	120.1